Geometry and vibrations of COCNC[N+](=O)[O-], C3H8N2O3, computed (gas phase, Å, at the energy minimum):

Vibrational wavenumbers, cm⁻¹: 59, 86, 112, 170, 179, 293, 319, 443, 463, 571, 606, 646, 747, 891, 942, 996, 1011, 1120, 1181, 1189, 1216, 1245, 1295, 1361, 1368, 1409, 1426, 1478, 1486, 1501, 1504, 1516, 1530, 1622, 3011, 3039, 3085, 3094, 3116, 3152, 3173, 3585
Zero-point energy: 3.548 eV
Entropy at 298.15 K (vibrations below 60 cm^-1 counted as 60): 383.0 J/(mol K)
Rotational constants (GHz): 3.074, 1.618, 1.340

16
COCNC[N+](=O)[O-]
H 1.073 0.315 -1.826
O 1.707 -1.092 2.049
C 0.681 -1.581 -0.008
H 1.705 -1.426 -0.331
H -1.421 2.354 -0.491
N -0.238 -0.941 -0.863
O 0.356 1.318 -0.260
H -1.188 -1.019 -0.533
O -0.439 -0.806 1.907
H -0.550 2.566 1.044
H -1.448 1.070 0.752
N 0.652 -1.092 1.442
C 0.130 0.386 -1.289
C -0.840 1.847 0.284
H 0.468 -2.643 0.089
H -0.648 0.746 -1.966